Enthalpies of isomers, computed (isolated molecules, 298.15 K, ±0.4 kcal/mol)

**C8H15NO2**

| isomer | enthalpy above the lowest of these (kcal/mol) |
| --- | --- |
| COC[C@H](CC1CCC1)N=O | 88.7 |
| C#CCC[C@H](O)[C@@H](O)N(C)C | 55.6 |
| C=C[C@H](CO)N/C=C\COC | 51.5 |
| COC/C=C/N(C)CC(C)=O | 41.6 |
| CN(C)CC(=O)/C=C\CCO | 35.9 |
| C=CCN(C)C(=O)CCOC | 29.6 |
| C=CCCC(=N)OCCCO | 25.5 |
| COC(=O)C[C@H](N)CC1CC1 | 19.9 |
| CO[C@H]1C(=O)N[C@@H]1C(C)(C)C | 19.4 |
| CCO[C@H]1C[C@H](C(C)=O)CN1 | 14.3 |
| CC(C)(C)C(=O)/C=C\[C@H](N)O | 14.1 |
| COC(=O)[C@H]1CCC[C@@H]1CN | 0.0 |

**C11H17F2NO**

| isomer | enthalpy above the lowest of these (kcal/mol) |
| --- | --- |
| C#C[C@H](OCC)[C@H]1CCN[C@H](C(F)F)C1 | 4.6 |
| C#C[C@H](OCC)[C@@H]1CCN[C@@H](C(F)F)C1 | 2.7 |
| C#C[C@H](OCC)[C@H]1CCN[C@@H](C(F)F)C1 | 0.2 |
| C#C[C@H](OCC)[C@@H]1CCN[C@H](C(F)F)C1 | 0.0 |

**C18H24N2O2S**

| isomer | enthalpy above the lowest of these (kcal/mol) |
| --- | --- |
| C[C@H]1C[C@]1(NC(=O)c1cccnc1)SC[C@H]1CC[C@H]2CC[C@@H]2O1 | 7.1 |
| C[C@H]1C[C@]1(NC(=O)c1cccnc1)SC[C@@H]1CC[C@@H]2CC[C@@H]2O1 | 2.8 |
| C[C@H]1C[C@]1(NC(=O)c1cccnc1)SC[C@H]1CC[C@@H]2CC[C@H]2O1 | 2.0 |
| C[C@H]1C[C@]1(NC(=O)c1cccnc1)SC[C@@H]1CC[C@H]2CC[C@H]2O1 | 0.0 |

**C4H9NO4S**

| isomer | enthalpy above the lowest of these (kcal/mol) |
| --- | --- |
| CS(=O)(=O)[C@H](CCO)N=O | 73.1 |
| NS(=O)(=O)[C@H]1CCOCO1 | 25.1 |
| COC(=O)CNS(C)(=O)=O | 8.7 |
| CS(=O)(=O)CC(=O)OCN | 7.9 |
| CS(=O)(=O)[C@H](CN)C(=O)O | 0.0 |